A distorted molecule, computed positions (Å) and forces (kcal/mol/Å, ±0.2). Atoms in the order of the SMILES, hydrogens last

# CCCCCc1ccc(OC)cc1

Energy above the relaxed shape: 10.5 kcal/mol

C1: at (-1.417, -3.018, 2.686); force (-8.4, 18.7, 43.3)
C2: at (-0.833, -1.620, 2.998); force (-20.4, -0.5, 29.4)
C3: at (0.111, -1.111, 1.930); force (-13.8, 8.9, 12.3)
C4: at (0.693, 0.265, 2.313); force (-22.1, -22.4, -44.9)
C5: at (1.666, 0.748, 1.251); force (-22.0, 3.3, -9.6)
C6: at (1.048, 1.002, -0.095); force (-9.8, -2.3, 10.8)
C7: at (0.177, 2.073, -0.273); force (-11.1, 28.0, -12.3)
C8: at (-0.441, 2.342, -1.502); force (-13.7, -5.5, -0.5)
C9: at (-0.269, 1.449, -2.575); force (13.0, -1.1, 4.0)
O10: at (-0.889, 1.763, -3.754); force (-9.0, 20.1, 28.2)
C11: at (-0.693, 0.940, -4.836); force (61.0, -53.6, 1.0)
C12: at (0.575, 0.348, -2.395); force (3.9, 0.7, -0.2)
C13: at (1.217, 0.137, -1.155); force (-9.0, 3.6, -25.3)
H14: at (-0.616, -3.710, 2.611); force (15.9, -17.3, -7.3)
H15: at (-2.072, -3.396, 3.522); force (12.0, 12.0, -19.6)
H16: at (-1.981, -2.989, 1.783); force (-9.4, -2.6, -16.1)
H17: at (-0.313, -1.641, 3.998); force (-9.4, -1.0, -20.8)
H18: at (-1.683, -0.903, 3.127); force (14.5, -10.0, -2.5)
H19: at (0.905, -1.836, 1.847); force (9.6, -5.5, -8.8)
H20: at (-0.469, -1.072, 0.989); force (13.5, 2.7, 4.7)
H21: at (1.180, 0.220, 3.245); force (13.4, -3.8, 28.4)
H22: at (-0.147, 0.941, 2.396); force (-2.8, 9.3, 2.1)
H23: at (2.116, 1.631, 1.608); force (14.7, 29.4, 7.7)
H24: at (2.446, 0.051, 1.111); force (21.5, -22.7, 0.7)
H25: at (0.005, 2.799, 0.532); force (2.6, -10.0, -4.8)
H26: at (-1.148, 3.178, -1.652); force (14.9, -10.6, 5.8)
H27: at (-1.012, -0.116, -4.624); force (3.0, 18.8, -4.4)
H28: at (0.438, 0.882, -5.101); force (-39.9, 2.8, 5.4)
H29: at (-1.227, 1.313, -5.665); force (-14.0, 12.4, -17.6)
H30: at (0.793, -0.327, -3.222); force (-3.6, 3.0, 6.8)
H31: at (1.862, -0.719, -1.082); force (4.7, -4.6, 4.2)